Calculated reaction thermochemistry (isolated molecules, 298.15 K, ±0.02 eV):

reaction: heat of reaction (eV)
- CC(=S)C[Si](C)(C)C + ClCl → CC(=S)C[Si](C)(C)CCl + Cl: -1.111
- CC(=S)C[Si](C)(C)C + C → CC(C)=S + C[Si](C)(C)C: 0.168
- CC(=S)C[Si](C)(C)C + ClCl → CC(=S)C(Cl)[Si](C)(C)C + Cl: -1.171
- CC(=S)OC(F)(F)F + C → CC + FC(F)(F)OC=S: 0.411
- CC(=S)OC(F)(F)F + ClCl → FC(F)(F)OC(=S)CCl + Cl: -0.989
- CC(=S)S + ClCl → S=C(S)CCl + Cl: -1.074
- CC(=S)S + C → CC + S=CS: 0.323
- CC(=S)[Si](C)(C)C + C → CC + C[Si](C)(C)C=S: 0.350
- CC(=S)[Si](C)(C)C + ClCl → C[Si](C)(C)C(=S)CCl + Cl: -1.168
- CC(=S)[Si](C)(C)C + ClCl → CC(=S)[Si](C)(C)CCl + Cl: -1.113